Bond lengths and angles (computed, isolated molecules, atoms numbered as in the SMILES, hydrogens last)

**CC(=O)c1cc(/C=N/O)ccc1OC(F)(F)F**

bond: length (Å)
C1-C2: 1.505
C2=O3: 1.213
C2-C4: 1.506
C4:C5: 1.398
C5:C6: 1.389
C6-C7: 1.464
C7=N8: 1.277
N8-O9: 1.394
C6:C10: 1.400
C10:C11: 1.382
C11:C12: 1.391
C12-O13: 1.399
O13-C14: 1.350
C14-F15: 1.319
C14-F16: 1.333
C14-F17: 1.331
C12:C4: 1.391

angle: value (degrees)
C1-C2-O3: 120.8
C1-C2-C4: 120.7
O3-C2-C4: 118.5
C2-C4-C5: 116.6
C2-C4-C12: 126.1
C5-C4-C12: 117.3
C4-C5-C6: 121.9
C5-C6-C7: 118.9
C5-C6-C10: 119.2
C7-C6-C10: 121.9
C6-C7-N8: 120.4
C7-N8-O9: 110.5
C6-C10-C11: 120.0
C10-C11-C12: 119.7

**CC(=O)c1cc(/C=N\O)ccc1OC(F)(F)F**

bond: length (Å)
C1-C2: 1.505
C2=O3: 1.213
C2-C4: 1.506
C4:C5: 1.394
C5:C6: 1.395
C6-C7: 1.468
C7=N8: 1.281
N8-O9: 1.396
C6:C10: 1.403
C10:C11: 1.386
C11:C12: 1.386
C12-O13: 1.398
O13-C14: 1.350
C14-F15: 1.333
C14-F16: 1.319
C14-F17: 1.331
C12:C4: 1.393

angle: value (degrees)
C1-C2-O3: 120.8
C1-C2-C4: 120.6
O3-C2-C4: 118.5
C2-C4-C5: 116.7
C2-C4-C12: 126.1
C5-C4-C12: 117.2
C4-C5-C6: 122.6
C5-C6-C7: 115.7
C5-C6-C10: 118.4
C7-C6-C10: 125.9
C6-C7-N8: 132.6
C7-N8-O9: 113.5
C6-C10-C11: 119.9
C10-C11-C12: 120.2

**CC(=O)[C@H](O)C=O**

bond: length (Å)
C1-C2: 1.494
C2=O3: 1.211
C2-C4: 1.531
C4-O5: 1.392
C4-C6: 1.526
C6=O7: 1.204

angle: value (degrees)
C1-C2-O3: 124.0
C1-C2-C4: 118.3
O3-C2-C4: 117.7
C2-C4-O5: 110.5
C2-C4-C6: 109.9
O5-C4-C6: 109.9
C4-C6-O7: 123.9